## Bond dissociation enthalpies of CPCC(=O)O (calculated, isolated molecules, 298.15 K, ±0.4 kcal/mol)

bond  radicals formed                      bond dissociation enthalpy (kcal/mol)
O-H   CPCC([O])=O + hydrogen atom, [H]     109.1
C-O   CPC[C]=O + hydroxyl radical, [OH]    108.4
C-H   [CH2]PCC(=O)O + hydrogen atom, [H]   98.5
C-H   CP[CH]C(=O)O + hydrogen atom, [H]    91.8
C-C   [CH2]PC + O=[C]O                     89.1
P-H   C[P]CC(=O)O + hydrogen atom, [H]     81.0
C-P   methyl radical, [CH3] + O=C(O)C[PH]  74.8
C-P   C[PH] + [CH2]C(=O)O                  69.3